Vibrations (calculated, gas phase, harmonic):

**C=CCCC(=O)C[C@H](O)CC=C, C10H16O2**

Harmonic vibrations (cm^-1): 21, 33, 66, 72, 90, 105, 116, 153, 219, 272, 293, 352, 365, 405, 418, 457, 463, 504, 571, 634, 660, 682, 777, 852, 876, 899, 939, 943, 945, 954, 964, 1016, 1020, 1029, 1039, 1072, 1087, 1100, 1147, 1157, 1201, 1239, 1260, 1265, 1282, 1323, 1324, 1340, 1344, 1360, 1397, 1406, 1436, 1456, 1458, 1461, 1462, 1489, 1493, 1694, 1696, 1758, 2990, 3022, 3027, 3041, 3050, 3072, 3075, 3090, 3108, 3137, 3138, 3146, 3149, 3235, 3240, 3773
Zero-point energy: 6.584 eV
Entropy at 298.15 K (vibrations below 60 cm^-1 counted as 60): 494.2 J/(mol K)
Rotational constants (GHz): 1.809, 0.401, 0.359

**C=CCCC(=O)C[C@H](O)CF, C8H13FO2**

Harmonic vibrations (cm^-1): 14, 30, 83, 98, 105, 120, 167, 220, 239, 310, 365, 411, 427, 449, 494, 558, 559, 592, 664, 810, 855, 865, 927, 942, 946, 975, 1018, 1037, 1046, 1058, 1092, 1107, 1162, 1193, 1212, 1240, 1248, 1255, 1296, 1322, 1347, 1350, 1382, 1386, 1417, 1440, 1462, 1476, 1477, 1500, 1524, 1694, 1752, 3018, 3032, 3041, 3049, 3070, 3088, 3104, 3115, 3135, 3140, 3150, 3236, 3774
Zero-point energy: 5.497 eV
Entropy at 298.15 K (vibrations below 60 cm^-1 counted as 60): 461.7 J/(mol K)
Rotational constants (GHz): 1.403, 0.695, 0.544